# Calculated enthalpies of isomers (isolated molecules, 298.15 K, from a machine-learned potential, ±1 kJ/mol)

## C4H6FNO

isomer: enthalpy above the lowest of these (kJ/mol)
O=C1CCCN1F: 245
O=C1C[C@@H](CF)N1: 109
O=C1C[C@@H](F)CN1: 29
O=C1CC[C@@H](F)N1: 0

## C11H11BrO2

Cc1ccc([C@@H](O)/C=C\C(=O)Br)cc1: 6
Cc1ccc([C@@H](O)/C=C/C(=O)Br)cc1: 0

## C10H12FNOS

C/N=C(/Cc1ccc(F)cc1)[S@@](C)=O: 1
C/N=C(\Cc1ccc(F)cc1)[S@@](C)=O: 0